Binding of pairs of molecules (computed, gas phase, best geometry found, against the relaxed molecules far apart, from a machine-learned potential, ±0.4 kJ/mol):

pair                                    interaction energy (kJ/mol)
C=C(C)O with OC=O                       -31.2
O=CCC(=O)Br with Cc1ccccc1 (toluene)    -33.2
OCC[C@@H]1CN1 with C (methane)          -7.3
O=C[O-] (formate) with NC(N)=O (urea)   -132.4
CCC(=O)NO with CC=O (acetaldehyde)      -27.7
NCCO[SiH2]N with CS (methanethiol)      -12.3
CC(=N)OCO with OC=O                     -44.1
c1ccncc1 (pyridine) with CCCC (butane)  -12.6